Relaxed molecules, calculated positions (Å). Atoms in no particular order

22
C7H10F3NO
F 0.351 3.888 -0.867
H -1.022 -0.172 0.751
C 1.055 -0.824 0.799
H -1.118 2.398 -2.037
F 1.273 2.855 0.782
H 1.366 -2.764 1.926
C -0.509 -0.664 -1.277
N -0.851 0.359 -1.955
O -0.453 1.945 -0.137
F 1.483 2.104 -1.228
C -1.215 1.592 -1.315
C 0.637 -1.983 1.728
H -0.188 -3.018 -0.013
C -0.379 -0.853 0.198
H 1.787 -1.151 0.061
H 1.382 0.113 1.243
H -0.266 -1.545 -1.872
H -2.247 1.540 -0.975
H -1.471 -2.601 1.140
H 0.251 -1.607 2.674
C 0.641 2.682 -0.367
C -0.506 -2.296 0.740

SMILES: FC(F)(F)OC/N=C\C1CCC1

---

25
C11H10N2O2
H -2.280 2.459 1.687
C -0.088 -0.685 1.201
C -1.665 1.587 1.533
C -0.260 0.196 0.127
N 3.198 -3.441 -2.383
C 2.857 -2.337 -2.419
O -1.891 0.167 4.774
C 2.414 -0.939 -2.437
H 0.494 -1.585 1.065
H -0.001 -0.101 -3.313
C -1.457 0.700 2.576
C -0.680 -0.438 2.431
H -0.559 -1.114 3.262
H -0.355 1.435 -2.538
C -0.387 0.353 -2.405
O -2.776 1.974 3.970
N -2.090 0.967 3.872
C 0.386 -0.063 -1.183
H 3.306 -0.312 -2.479
C 1.608 -0.613 -1.211
C -1.069 1.322 0.308
H -1.226 2.011 -0.508
H 2.098 -0.840 -0.272
H -1.434 0.068 -2.304
H 1.859 -0.768 -3.354

SMILES: C/C(=C\CC#N)c1ccc([N+](=O)[O-])cc1

---

18
C8H9N
H 1.992 -1.824 -1.256
C 0.672 -3.144 -0.344
H 1.670 0.049 0.404
C -0.068 -0.863 1.393
C 0.984 -0.783 0.333
H -2.185 3.646 -1.321
C -0.756 0.978 -0.239
C -1.011 2.143 -0.428
C 1.613 -2.028 -0.254
H 2.455 -2.349 0.358
H -0.993 -1.123 -0.590
H -0.056 -0.114 2.169
H -0.483 4.063 -1.124
C -0.438 -0.405 -0.002
N -0.096 -4.007 -0.399
C -1.325 3.550 -0.661
H -1.559 4.054 0.274
H -0.419 -1.842 1.686

SMILES: CC#C[C@@H]1C[C@H]1CC#N